**Bond lengths and angles, computed (gas phase, atoms numbered as in the SMILES, hydrogens last)**

NC(=O)COC(=O)/C=C\[SiH3]

{"bond": "N1-C2", "length_angstrom": 1.350}
{"bond": "C2=O3", "length_angstrom": 1.214}
{"bond": "C2-C4", "length_angstrom": 1.514}
{"bond": "C4-O5", "length_angstrom": 1.433}
{"bond": "O5-C6", "length_angstrom": 1.346}
{"bond": "C6=O7", "length_angstrom": 1.208}
{"bond": "C6-C8", "length_angstrom": 1.474}
{"bond": "C8=C9", "length_angstrom": 1.340}
{"bond": "C9-Si10", "length_angstrom": 1.881}

{"angle": "N1-C2-O3", "value_degrees": 124.3}
{"angle": "N1-C2-C4", "value_degrees": 116.5}
{"angle": "O3-C2-C4", "value_degrees": 119.3}
{"angle": "C2-C4-O5", "value_degrees": 110.4}
{"angle": "C4-O5-C6", "value_degrees": 114.8}
{"angle": "O5-C6-O7", "value_degrees": 123.3}
{"angle": "O5-C6-C8", "value_degrees": 112.2}
{"angle": "O7-C6-C8", "value_degrees": 124.5}
{"angle": "C6-C8-C9", "value_degrees": 119.8}
{"angle": "C8-C9-Si10", "value_degrees": 125.8}

NC(=O)COC(=O)/C=C/c1ccco1

{"bond": "N1-C2", "length_angstrom": 1.351}
{"bond": "C2=O3", "length_angstrom": 1.215}
{"bond": "C2-C4", "length_angstrom": 1.513}
{"bond": "C4-O5", "length_angstrom": 1.430}
{"bond": "O5-C6", "length_angstrom": 1.354}
{"bond": "C6=O7", "length_angstrom": 1.205}
{"bond": "C6-C8", "length_angstrom": 1.470}
{"bond": "C8=C9", "length_angstrom": 1.342}
{"bond": "C9-C10", "length_angstrom": 1.434}
{"bond": "C10:C11", "length_angstrom": 1.365}
{"bond": "C11:C12", "length_angstrom": 1.426}
{"bond": "C12:C13", "length_angstrom": 1.357}
{"bond": "C13:O14", "length_angstrom": 1.356}
{"bond": "O14:C10", "length_angstrom": 1.364}

{"angle": "N1-C2-O3", "value_degrees": 124.2}
{"angle": "N1-C2-C4", "value_degrees": 116.3}
{"angle": "O3-C2-C4", "value_degrees": 119.5}
{"angle": "C2-C4-O5", "value_degrees": 110.3}
{"angle": "C4-O5-C6", "value_degrees": 114.6}
{"angle": "O5-C6-O7", "value_degrees": 122.9}
{"angle": "O5-C6-C8", "value_degrees": 110.8}
{"angle": "O7-C6-C8", "value_degrees": 126.3}
{"angle": "C6-C8-C9", "value_degrees": 119.4}
{"angle": "C8-C9-C10", "value_degrees": 125.0}
{"angle": "C9-C10-C11", "value_degrees": 131.5}
{"angle": "C9-C10-O14", "value_degrees": 118.6}
{"angle": "C11-C10-O14", "value_degrees": 109.9}
{"angle": "C10-C11-C12", "value_degrees": 106.5}

NC(=O)COC(=O)/C=C\c1ccco1

{"bond": "N1-C2", "length_angstrom": 1.350}
{"bond": "C2=O3", "length_angstrom": 1.215}
{"bond": "C2-C4", "length_angstrom": 1.514}
{"bond": "C4-O5", "length_angstrom": 1.430}
{"bond": "O5-C6", "length_angstrom": 1.356}
{"bond": "C6=O7", "length_angstrom": 1.206}
{"bond": "C6-C8", "length_angstrom": 1.464}
{"bond": "C8=C9", "length_angstrom": 1.349}
{"bond": "C9-C10", "length_angstrom": 1.437}
{"bond": "C10:C11", "length_angstrom": 1.370}
{"bond": "C11:C12", "length_angstrom": 1.422}
{"bond": "C12:C13", "length_angstrom": 1.359}
{"bond": "C13:O14", "length_angstrom": 1.349}
{"bond": "O14:C10", "length_angstrom": 1.377}

{"angle": "N1-C2-O3", "value_degrees": 124.2}
{"angle": "N1-C2-C4", "value_degrees": 116.4}
{"angle": "O3-C2-C4", "value_degrees": 119.4}
{"angle": "C2-C4-O5", "value_degrees": 110.4}
{"angle": "C4-O5-C6", "value_degrees": 114.5}
{"angle": "O5-C6-O7", "value_degrees": 122.2}
{"angle": "O5-C6-C8", "value_degrees": 110.1}
{"angle": "O7-C6-C8", "value_degrees": 127.7}
{"angle": "C6-C8-C9", "value_degrees": 126.9}
{"angle": "C8-C9-C10", "value_degrees": 132.6}
{"angle": "C9-C10-C11", "value_degrees": 138.5}
{"angle": "C9-C10-O14", "value_degrees": 112.3}
{"angle": "C11-C10-O14", "value_degrees": 109.2}
{"angle": "C10-C11-C12", "value_degrees": 106.6}